Reaction enthalpies from bond strengths, computed (gas phase, 298.15 K, bond dissociation enthalpies in kJ/mol, machine-learned potential, ±2 kJ/mol):

CC(C)(C)C1CCC(C(F)(F)F)CC1 + C (methane) -> CF (fluoromethane) + CC(C)(C)C1CCC(C(F)F)CC1; broken F-C in CC(C)(C)C1CCC(C(F)(F)F)CC1 535, C-H in C (methane) 438; formed F-C in CF (fluoromethane) 461, C-H in CC(C)(C)C1CCC(C(F)F)CC1 422; ΔH 973 - 883 = 90 kJ/mol

CC(C)(C)C1CCC(C2CC2)CC1 + C (methane) -> CC (ethane) + CC(C)C1CCC(C2CC2)CC1; broken C-C in CC(C)(C)C1CCC(C2CC2)CC1 358, C-H in C (methane) 438; formed C-C in CC (ethane) 377, C-H in CC(C)C1CCC(C2CC2)CC1 403; ΔH 796 - 780 = 16 kJ/mol